# Computed bond dissociation enthalpy by substituent (gas phase, 298.15 K, machine-learned potential, ±0.02 eV)

| substituent | molecule | product | bond dissociation enthalpy (eV) |
| --- | --- | --- | --- |
| methyl | Cc1cncc(C(F)(F)F)c1 | Cc1[c]ncc(C(F)(F)F)c1 + [H] | 4.644 |
| mercapto | FC(F)(F)c1cncc(S)c1 | FC(F)(F)c1cn[c]c(S)c1 + [H] | 4.657 |
| methylsulfonyl | CS(=O)(=O)c1cncc(C(F)(F)F)c1 | CS(=O)(=O)c1[c]ncc(C(F)(F)F)c1 + [H] | 4.721 |
| acetamido | CC(=O)Nc1cncc(C(F)(F)F)c1 | CC(=O)Nc1[c]ncc(C(F)(F)F)c1 + [H] | 4.602 |
| trifluoromethyl | FC(F)(F)c1cncc(C(F)(F)F)c1 | FC(F)(F)c1[c]ncc(C(F)(F)F)c1 + [H] | 4.707 |
| hydroxy | Oc1cncc(C(F)(F)F)c1 | Oc1[c]ncc(C(F)(F)F)c1 + [H] | 4.616 |
| cyano | N#Cc1cncc(C(F)(F)F)c1 | N#Cc1[c]ncc(C(F)(F)F)c1 + [H] | 4.741 |
| ethynyl | C#Cc1cncc(C(F)(F)F)c1 | C#Cc1[c]ncc(C(F)(F)F)c1 + [H] | 4.720 |